Conformers (calculated, isolated molecules, atoms numbered as in the SMILES, hydrogens last, ±0.1 kcal/mol)

CS[C@@H]1CC[C@H](Oc2ccccc2)CC1

| conformer | shape | ΔE (kcal/mol) |
| --- | --- | --- |
| 1 | C1-S2-C3-C4 -166°; C5-C6-O7-C8 162°; C6-O7-C8-C9 -4°; S2 on C3 axial; O7 on C6 equatorial | 0.00 |
| 2 | C1-S2-C3-C4 -69°; C5-C6-O7-C8 161°; C6-O7-C8-C9 -2°; S2 on C3 axial; O7 on C6 equatorial | 0.04 |
| 3 | C1-S2-C3-C4 -72°; C5-C6-O7-C8 -63°; C6-O7-C8-C9 -91°; S2 on C3 axial; O7 on C6 equatorial | 3.41 |
| 4 | C1-S2-C3-C4 -69°; C5-C6-O7-C8 -66°; C6-O7-C8-C9 -180°; S2 on C3 axial; O7 on C6 equatorial | 3.42 |

CS[C@@H]1CC[C@@H](Oc2ccccc2)CC1

| conformer | shape | ΔE (kcal/mol) |
| --- | --- | --- |
| 1 | C1-S2-C3-C4 -66°; C5-C6-O7-C8 -162°; C6-O7-C8-C9 5°; S2 on C3 equatorial; O7 on C6 equatorial | 0.00 |
| 2 | C1-S2-C3-C4 64°; C5-C6-O7-C8 -78°; C6-O7-C8-C9 179°; S2 on C3 equatorial; O7 on C6 equatorial | 0.66 |
| 3 | C1-S2-C3-C4 -169°; C5-C6-O7-C8 64°; C6-O7-C8-C9 92°; S2 on C3 equatorial; O7 on C6 equatorial | 3.49 |
| 4 | C1-S2-C3-C4 65°; C5-C6-O7-C8 61°; C6-O7-C8-C9 -93°; S2 on C3 equatorial; O7 on C6 equatorial | 4.11 |